**Computed conformers (isolated molecules, atoms numbered as in the SMILES, hydrogens last, ±0.1 kcal/mol)**

O=[N+]([O-])c1ccc([C@@H](F)Cc2ccccc2)cc1

{"conformer": "1", "shape": "O1-N2-C4-C5 1°; C6-C7-C8-F9 -34°; C7-C8-C10-C11 63°; C8-C10-C11-C12 -99°", "relative_energy_kcal_per_mol": 0.00}
{"conformer": "2", "shape": "O1-N2-C4-C5 177°; C6-C7-C8-F9 148°; C7-C8-C10-C11 62°; C8-C10-C11-C12 81°", "relative_energy_kcal_per_mol": 0.02}
{"conformer": "3", "shape": "O1-N2-C4-C5 0°; C6-C7-C8-F9 -29°; C7-C8-C10-C11 65°; C8-C10-C11-C12 79°", "relative_energy_kcal_per_mol": 0.02}
{"conformer": "4", "shape": "O1-N2-C4-C5 -180°; C6-C7-C8-F9 -26°; C7-C8-C10-C11 -55°; C8-C10-C11-C12 -81°", "relative_energy_kcal_per_mol": 0.26}
{"conformer": "5", "shape": "O1-N2-C4-C5 -1°; C6-C7-C8-F9 162°; C7-C8-C10-C11 174°; C8-C10-C11-C12 87°", "relative_energy_kcal_per_mol": 1.31}

O=[N+]([O-])c1ccc(C[C@@H](F)CF)cc1

{"conformer": "1", "shape": "O1-N2-C4-C5 -179°; C6-C7-C8-C9 96°; C7-C8-C9-F10 175°; C8-C9-C11-F12 -48°", "relative_energy_kcal_per_mol": 0.00}
{"conformer": "2", "shape": "O1-N2-C4-C5 2°; C6-C7-C8-C9 98°; C7-C8-C9-F10 66°; C8-C9-C11-F12 65°", "relative_energy_kcal_per_mol": 0.74}
{"conformer": "3", "shape": "O1-N2-C4-C5 0°; C6-C7-C8-C9 108°; C7-C8-C9-F10 171°; C8-C9-C11-F12 172°", "relative_energy_kcal_per_mol": 1.31}
{"conformer": "4", "shape": "O1-N2-C4-C5 179°; C6-C7-C8-C9 103°; C7-C8-C9-F10 166°; C8-C9-C11-F12 67°", "relative_energy_kcal_per_mol": 2.51}

OB(O)[C@@H](F)CC1CCC1

{"conformer": "1", "shape": "H11-O1-B2-O3 -180°; O1-B2-O3-H12 0°; O1-B2-C4-F5 -3°; B2-C4-C6-C7 177°; C4-C6-C7-C8 -174°", "relative_energy_kcal_per_mol": 0.00}
{"conformer": "2", "shape": "H11-O1-B2-O3 180°; O1-B2-O3-H12 1°; O1-B2-C4-F5 0°; B2-C4-C6-C7 178°; C4-C6-C7-C8 74°", "relative_energy_kcal_per_mol": 0.50}
{"conformer": "3", "shape": "H11-O1-B2-O3 0°; O1-B2-O3-H12 -179°; O1-B2-C4-F5 177°; B2-C4-C6-C7 75°; C4-C6-C7-C8 171°", "relative_energy_kcal_per_mol": 0.78}

OB(O)[C@@H](F)C[C@@H]1CO1

{"conformer": "1", "shape": "H10-O1-B2-O3 -4°; O1-B2-O3-H11 -180°; O1-B2-C4-F5 175°; B2-C4-C6-C7 -63°; C4-C6-C7-C8 130°", "relative_energy_kcal_per_mol": 0.00}
{"conformer": "2", "shape": "H10-O1-B2-O3 1°; O1-B2-O3-H11 179°; O1-B2-C4-F5 -177°; B2-C4-C6-C7 -56°; C4-C6-C7-C8 -94°", "relative_energy_kcal_per_mol": 0.82}
{"conformer": "3", "shape": "H10-O1-B2-O3 180°; O1-B2-O3-H11 1°; O1-B2-C4-F5 1°; B2-C4-C6-C7 73°; C4-C6-C7-C8 141°", "relative_energy_kcal_per_mol": 1.11}

OB(O)[C@@H](F)C[C@H]1CO1

{"conformer": "1", "shape": "H10-O1-B2-O3 178°; O1-B2-O3-H11 -177°; O1-B2-C4-F5 12°; B2-C4-C6-C7 88°; C4-C6-C7-C8 -136°; hydrogen bond O3-H···O9 1.85 Å", "relative_energy_kcal_per_mol": 0.00}
{"conformer": "2", "shape": "H10-O1-B2-O3 178°; O1-B2-O3-H11 -179°; O1-B2-C4-F5 176°; B2-C4-C6-C7 174°; C4-C6-C7-C8 -143°", "relative_energy_kcal_per_mol": 3.00}
{"conformer": "3", "shape": "H10-O1-B2-O3 178°; O1-B2-O3-H11 -179°; O1-B2-C4-F5 176°; B2-C4-C6-C7 -58°; C4-C6-C7-C8 90°", "relative_energy_kcal_per_mol": 3.61}
{"conformer": "4", "shape": "H10-O1-B2-O3 -180°; O1-B2-O3-H11 -179°; O1-B2-C4-F5 178°; B2-C4-C6-C7 178°; C4-C6-C7-C8 96°", "relative_energy_kcal_per_mol": 3.88}
{"conformer": "5", "shape": "H10-O1-B2-O3 2°; O1-B2-O3-H11 -8°; O1-B2-C4-F5 -45°; B2-C4-C6-C7 59°; C4-C6-C7-C8 -142°", "relative_energy_kcal_per_mol": 6.72}

OB(O)C[C@@H](F)Br

{"conformer": "1", "shape": "H8-O1-B2-O3 -180°; O1-B2-O3-H9 0°; O1-B2-C4-C5 29°; B2-C4-C5-F6 -56°", "relative_energy_kcal_per_mol": 0.00}
{"conformer": "2", "shape": "H8-O1-B2-O3 177°; O1-B2-O3-H9 -2°; O1-B2-C4-C5 137°; B2-C4-C5-F6 174°", "relative_energy_kcal_per_mol": 0.90}
{"conformer": "3", "shape": "H8-O1-B2-O3 2°; O1-B2-O3-H9 1°; O1-B2-C4-C5 33°; B2-C4-C5-F6 64°", "relative_energy_kcal_per_mol": 3.77}
{"conformer": "4", "shape": "H8-O1-B2-O3 4°; O1-B2-O3-H9 0°; O1-B2-C4-C5 46°; B2-C4-C5-F6 -66°", "relative_energy_kcal_per_mol": 5.42}